# Computed geometry and vibrations (isolated molecules, Å, at the energy minimum)

## C#C[C@@H]1[C@@H]2CCCC[C@H]2CCCC[C@@H]1SC, C15H24S

40
C#C[C@@H]1[C@@H]2CCCC[C@H]2CCCC[C@@H]1SC C15H24S
H 1.637 -2.076 0.960
C 1.564 0.161 2.189
H -0.937 0.909 2.405
H 0.475 -3.060 -0.838
H 0.144 -0.540 -3.215
H 2.342 0.522 4.287
H 0.546 1.969 0.688
H -1.470 3.136 1.453
C -1.205 2.366 -1.223
H 1.731 1.393 -1.467
H 1.817 -0.100 -3.464
H 2.456 -1.241 -1.352
H 0.946 -3.888 2.357
H -2.948 2.239 1.766
C -2.054 2.265 1.141
H -1.503 2.425 -2.272
H -1.832 0.130 1.109
H -0.052 -4.380 0.963
C 0.024 1.027 0.475
H -0.527 -1.671 -1.122
C 0.740 -1.550 0.620
H 1.924 0.129 0.171
C 1.069 -0.056 0.825
C 1.509 -1.463 -1.851
H -0.755 -4.327 2.583
C -0.373 1.098 -1.008
H 0.643 1.812 -2.757
C 1.064 -0.264 -2.690
H -2.986 3.341 -0.489
C -0.046 -3.848 1.912
C -2.436 2.412 -0.326
C 0.821 1.067 -1.978
H -3.108 1.594 -0.603
S -0.584 -2.139 1.725
H -1.030 0.253 -1.232
H 1.729 -2.274 -2.548
C 1.982 0.357 3.303
C -1.224 1.005 1.357
H -0.571 3.238 -1.026
C 0.478 -1.969 -0.829

Harmonic vibrations (cm^-1): 43, 65, 88, 100, 125, 132, 161, 179, 196, 207, 230, 261, 286, 318, 325, 345, 346, 378, 416, 436, 453, 484, 514, 534, 547, 629, 651, 657, 722, 745, 783, 804, 823, 848, 854, 883, 895, 927, 939, 963, 974, 978, 988, 1003, 1036, 1042, 1070, 1074, 1092, 1104, 1111, 1125, 1143, 1150, 1172, 1186, 1226, 1232, 1248, 1267, 1283, 1295, 1299, 1311, 1320, 1334, 1337, 1358, 1361, 1369, 1371, 1374, 1382, 1386, 1390, 1394, 1402, 1405, 1413, 1477, 1487, 1489, 1490, 1491, 1495, 1499, 1505, 1507, 1509, 2169, 2976, 3004, 3010, 3015, 3016, 3019, 3020, 3021, 3027, 3031, 3039, 3045, 3049, 3054, 3060, 3062, 3071, 3072, 3077, 3089, 3103, 3125, 3140, 3465
Zero-point energy: 945.1 kJ/mol
Entropy at 298.15 K (vibrations below 60 cm^-1 counted as 60): 532.1 J/(mol K)
Rotational constants (GHz): 0.570, 0.403, 0.320

## C#C[C@@H]1[C@@H]2CCCC[C@H]2CCCC[C@H]1SC, C15H24S

40
C#C[C@@H]1[C@@H]2CCCC[C@H]2CCCC[C@H]1SC C15H24S
H -0.631 0.752 -3.489
H -3.903 -2.254 -1.324
C -0.168 -1.319 0.447
H -2.129 -1.448 3.622
H 3.592 0.528 0.671
C 0.877 -0.180 0.515
H -0.966 -1.489 -2.885
C -0.567 -0.856 -2.091
C -1.568 -1.408 2.721
C 1.962 -0.592 1.517
H -0.583 2.649 -2.068
S -1.689 -3.086 -0.875
H -0.173 1.112 1.842
C -0.933 -1.393 1.696
H 0.786 1.650 -1.678
C 3.074 0.441 1.631
H 1.356 -0.118 -0.467
H 1.499 -0.734 2.498
C -1.143 -1.351 -0.758
H 2.045 1.725 3.008
H 2.375 -1.559 1.219
H -3.595 -3.846 -2.039
H -2.950 -2.398 -2.823
H 0.514 -1.013 -2.111
H -1.668 1.172 -0.009
H 0.423 -2.239 0.373
C -0.303 1.702 -1.604
H -0.961 2.749 0.165
C 1.445 2.224 1.007
C -0.733 1.722 -0.127
H 3.290 2.546 2.079
H -2.038 -0.779 -0.512
H 1.926 2.375 0.035
H -2.009 0.690 -2.414
C -3.175 -2.858 -1.862
C 0.313 1.201 0.864
H 1.013 3.186 1.293
H 3.814 0.113 2.363
C 2.500 1.796 2.016
C -0.919 0.589 -2.447

Harmonic vibrations (cm^-1): 44, 76, 94, 98, 115, 135, 170, 187, 193, 216, 229, 255, 263, 304, 327, 334, 361, 379, 408, 450, 456, 474, 487, 542, 594, 638, 649, 672, 741, 756, 770, 799, 819, 849, 872, 878, 891, 908, 932, 957, 974, 976, 978, 989, 1026, 1053, 1067, 1079, 1091, 1105, 1115, 1126, 1138, 1150, 1155, 1186, 1219, 1226, 1254, 1264, 1271, 1282, 1302, 1308, 1316, 1325, 1341, 1350, 1358, 1366, 1373, 1377, 1382, 1384, 1390, 1396, 1399, 1402, 1424, 1473, 1488, 1489, 1490, 1491, 1495, 1499, 1505, 1508, 1510, 2166, 2992, 3008, 3009, 3015, 3018, 3020, 3022, 3028, 3035, 3036, 3038, 3043, 3060, 3061, 3062, 3067, 3074, 3074, 3079, 3081, 3085, 3119, 3142, 3461
Zero-point energy: 944.9 kJ/mol
Entropy at 298.15 K (vibrations below 60 cm^-1 counted as 60): 530.8 J/(mol K)
Rotational constants (GHz): 0.746, 0.338, 0.279